# Reaction thermochemistry (computed, isolated molecules, 298.15 K, from a machine-learned potential, ±0.03 eV)

| reaction | ΔH (eV) | ΔG (eV) | log10 K |
| --- | --- | --- | --- |
| CN(C)CNC(=O)OCCO -> C=COC(=O)NCN(C)C + water (O) | 0.426 | -0.125 | 2.1 |